**Computed geometry (isolated molecules, Å, at the energy minimum)**

34
C9H22N2Si
C -1.6546 0.7795 1.5935
N -1.6197 3.4604 0.1519
H 1.3227 1.0186 0.5093
C 0.3529 -0.4960 1.7243
H -2.2855 2.9974 -0.4647
C 1.0966 -1.8195 1.7695
H 1.5130 1.5153 -2.3852
C -0.8238 1.1922 0.3703
H -1.4104 0.9623 -0.5369
H -1.4216 -0.9463 2.9310
N -0.4955 2.6130 0.3889
H -0.2378 1.3594 -2.5466
H 2.4240 -2.3142 -0.7553
C -0.6476 -1.7622 -1.6011
H 0.7305 0.1291 2.5400
H -2.0859 3.5953 1.0387
H 2.5864 -1.6741 -2.3889
C 0.7006 0.8025 -2.5405
H 0.9607 -2.2973 2.7403
C 0.4714 0.3330 0.4190
H -1.4121 1.4594 2.4137
H 2.1663 -1.6853 1.6110
H -2.7278 0.8295 1.4143
Si 0.7256 -0.5423 -1.2346
H 3.1899 -0.7485 -1.0179
H -1.5611 -1.3512 1.2191
H 0.1635 2.8107 -0.3532
H 0.8311 0.3703 -3.5341
H 0.7272 -2.5090 1.0089
H -0.6563 -2.5919 -0.8934
C 2.3831 -1.4036 -1.3509
H -0.5232 -2.1820 -2.6011
C -1.1549 -0.6209 1.9253
H -1.6277 -1.2838 -1.5646

Structure: C[C@@H]1CC[C@@H](NN)[C@@H]1[Si](C)(C)C

34
C9H22N2Si
N 1.3655 -0.6242 -2.1031
C 2.3215 0.6386 0.5099
H 1.1141 2.9515 -0.5004
H -0.1405 0.9875 -1.1734
H 2.9689 0.8263 1.3664
C -1.3897 -1.3848 1.7793
H 2.7691 1.1063 -0.3693
H -2.0289 1.7964 1.8707
H -3.5782 -1.3284 -0.6200
H 1.5119 -2.6252 -2.3328
H -2.3507 -1.6643 2.2142
H -2.6954 2.0855 0.2633
C -2.6200 -0.9574 -0.9866
C 0.0397 0.3635 -0.2888
H 0.6000 0.9447 1.7338
H -3.5480 1.0397 1.3978
C 0.9054 -0.8414 -0.7303
C -2.5591 1.3302 1.0390
C 0.7963 2.6848 0.5090
H 2.9580 -1.3571 -0.1775
Si -1.6334 -0.1577 0.3868
H 1.4316 3.2205 1.2154
N 1.9309 -1.7802 -2.7164
H 0.5722 -0.3647 -2.6745
H 1.8076 -1.3532 1.1583
H 2.9134 -1.8040 -2.4837
H -2.0845 -1.8024 -1.4230
H -0.2269 3.0361 0.6445
H -0.7758 -0.9667 2.5785
C 2.0914 -0.8410 0.2357
H -0.9069 -2.2988 1.4302
H 0.3604 -1.7984 -0.6732
H -2.8252 -0.2442 -1.7869
C 0.9054 1.1825 0.7074

Structure: C[C@@H]1CC[C@H](NN)[C@H]1[Si](C)(C)C